**Reaction enthalpies from bond strengths, calculated (gas phase, 298.15 K, bond dissociation enthalpies in kJ/mol, ±2 kJ/mol)**

O=CC=CCC(=O)O + chloromethane (CCl) → CC(=O)C=CCC(=O)O + hydrogen chloride (Cl); broken C-H in O=CC=CCC(=O)O 379.5, C-Cl in chloromethane (CCl) 349.7; formed C-C in CC(=O)C=CCC(=O)O 354.9, H-Cl in hydrogen chloride (Cl) 431.1; ΔH 729.2 - 786.0 = -56.8 kJ/mol

O=CC=CCc1ccccc1 + hydrogen fluoride (F) → fluoromethylbenzene (FCc1ccccc1) + acrolein (C=CC=O); broken C-C in O=CC=CCc1ccccc1 380.3, F-H in hydrogen fluoride (F) 570.3; formed C-F in fluoromethylbenzene (FCc1ccccc1) 414.0, C-H in acrolein (C=CC=O) 468.3; ΔH 950.6 - 882.3 = 68.3 kJ/mol

O=CC=CCl + ammonia (N) → NCl + acrolein (C=CC=O); broken Cl-C in O=CC=CCl 397.8, N-H in ammonia (N) 448.6; formed Cl-N in NCl 256.4, C-H in acrolein (C=CC=O) 468.3; ΔH 846.4 - 724.7 = 121.7 kJ/mol

O=CC=CN[N+](=O)[O-] + methane (C) → CNC=CC=O + O=[NH+][O-]; broken N-N in O=CC=CN[N+](=O)[O-] 160.6, C-H in methane (C) 438.0; formed N-C in CNC=CC=O 327.4, N-H in O=[NH+][O-] 294.5; ΔH 598.6 - 621.9 = -23.3 kJ/mol

O=CC=CO + water (O) → hydrogen peroxide (OO) + acrolein (C=CC=O); broken O-C in O=CC=CO 498.0, O-H in water (O) 496.4; formed O-O in hydrogen peroxide (OO) 209.5, C-H in acrolein (C=CC=O) 468.3; ΔH 994.4 - 677.8 = 316.6 kJ/mol

O=CC=COS(=O)(=O)O + water (O) → O=CC=CO + O=S(=O)(O)O; broken C-O in O=CC=COS(=O)(=O)O 421.3, O-H in water (O) 496.4; formed C-O in O=CC=CO 498.0, O-H in O=S(=O)(O)O 459.1; ΔH 917.7 - 957.1 = -39.4 kJ/mol

O=CC=COc1ccccc1 + ammonia (N) → NC=CC=O + phenol (Oc1ccccc1); broken C-O in O=CC=COc1ccccc1 343.9, N-H in ammonia (N) 448.6; formed C-N in NC=CC=O 468.3, O-H in phenol (Oc1ccccc1) 366.6; ΔH 792.5 - 834.9 = -42.4 kJ/mol